## Tautomers (computed, isolated molecules, 298.15 K, from a machine-learned potential, ±1.9 kJ/mol)

tautomer A: tautomer B, ΔH (A to B) (kJ/mol), ΔG (A to B) (kJ/mol)
CC(=O)ON=CCC(=O)O: C=C(O)ON=CC=C(O)O, 148.6, 151.8
CC(=O)ON=CCC(=O)O: C=C(O)ON=CCC(=O)O, 97.5, 98.0
CC(=O)ON=CCC(=O)O: C=C(O)ONC=CC(=O)O, 131.7, 134.0
CC(=O)ON=CCC(=O)O: CC(=O)ONC=CC(=O)O, 17.3, 17.3
CC(C)(C)C(=O)C(=O)S: CC(C)(C)C(=O)C(O)=S, 21.0, 22.7